Vibrations, calculated (isolated molecules, harmonic)

O=C(N[C@@]1([C@@H](O)c2cscn2)CCC[C@H]2NCN[C@H]21)[C@H]1CCSC1, C16H24N4O2S2:

Frequencies (harmonic, cm-1): 12, 29, 37, 46, 61, 75, 80, 103, 113, 125, 148, 182, 194, 204, 210, 220, 258, 269, 304, 333, 348, 355, 370, 410, 439, 448, 466, 491, 497, 512, 544, 583, 614, 647, 663, 685, 699, 708, 726, 744, 752, 776, 782, 792, 811, 819, 840, 854, 861, 866, 890, 900, 902, 905, 912, 924, 938, 962, 976, 991, 1003, 1009, 1025, 1035, 1052, 1068, 1070, 1094, 1100, 1110, 1115, 1129, 1154, 1159, 1167, 1181, 1194, 1219, 1233, 1236, 1240, 1251, 1259, 1276, 1299, 1304, 1305, 1312, 1314, 1324, 1329, 1345, 1347, 1365, 1370, 1382, 1387, 1403, 1407, 1411, 1448, 1464, 1476, 1488, 1489, 1496, 1498, 1507, 1509, 1514, 1537, 1551, 1558, 1706, 3000, 3028, 3040, 3044, 3049, 3050, 3065, 3074, 3078, 3081, 3090, 3091, 3097, 3102, 3103, 3109, 3127, 3138, 3228, 3274, 3513, 3535, 3570, 3632
Zero-point energy: 11.019 eV
Entropy at 298.15 K (vibrations below 60 cm^-1 counted as 60): 650.4 J/(mol K)
Rotational constants (GHz): 0.255, 0.172, 0.117

O=C(N[C@@]1([C@H](O)c2cscn2)CCC[C@@H]2NCN[C@@H]21)[C@@H]1CCSC1, C16H24N4O2S2:

Frequencies (harmonic, cm-1): 14, 20, 32, 46, 58, 74, 87, 95, 112, 138, 173, 177, 190, 199, 212, 242, 249, 260, 275, 300, 323, 334, 338, 345, 404, 449, 460, 480, 498, 503, 517, 562, 591, 623, 660, 682, 697, 706, 715, 728, 747, 759, 769, 799, 803, 837, 850, 859, 869, 873, 887, 898, 904, 905, 913, 927, 931, 967, 975, 986, 1001, 1010, 1024, 1045, 1056, 1066, 1070, 1076, 1094, 1109, 1114, 1125, 1147, 1154, 1163, 1170, 1183, 1208, 1225, 1237, 1239, 1242, 1254, 1266, 1273, 1303, 1306, 1317, 1322, 1328, 1339, 1349, 1350, 1362, 1376, 1387, 1390, 1402, 1405, 1409, 1427, 1446, 1455, 1472, 1486, 1487, 1492, 1496, 1502, 1508, 1543, 1550, 1560, 1739, 3030, 3035, 3044, 3049, 3050, 3051, 3065, 3068, 3070, 3081, 3088, 3092, 3093, 3101, 3104, 3107, 3128, 3131, 3233, 3261, 3504, 3526, 3610, 3841
Zero-point energy: 11.000 eV
Entropy at 298.15 K (vibrations below 60 cm^-1 counted as 60): 654.3 J/(mol K)
Rotational constants (GHz): 0.266, 0.170, 0.128

C=Cc1cc(C2CC2)[nH]n1, C8H10N2:

Frequencies (harmonic, cm-1): 25, 94, 117, 134, 234, 255, 380, 432, 503, 512, 571, 616, 694, 713, 761, 798, 814, 836, 908, 919, 940, 993, 1020, 1029, 1042, 1059, 1086, 1102, 1132, 1181, 1186, 1206, 1227, 1272, 1310, 1389, 1425, 1455, 1473, 1479, 1511, 1517, 1624, 1690, 3150, 3152, 3156, 3160, 3180, 3240, 3245, 3252, 3265, 3680
Zero-point energy: 4.534 eV
Entropy at 298.15 K (vibrations below 60 cm^-1 counted as 60): 396.4 J/(mol K)
Rotational constants (GHz): 3.308, 0.772, 0.654

C=CO[C@@H](S)/C=C/Br, C5H7BrOS:

Frequencies (harmonic, cm-1): 59, 109, 120, 149, 172, 209, 241, 264, 363, 399, 529, 636, 683, 701, 787, 802, 843, 923, 960, 986, 993, 1008, 1113, 1223, 1229, 1283, 1310, 1354, 1372, 1450, 1669, 1685, 2704, 3043, 3182, 3200, 3218, 3249, 3274
Zero-point energy: 2.944 eV
Entropy at 298.15 K (vibrations below 60 cm^-1 counted as 60): 415.3 J/(mol K)
Rotational constants (GHz): 2.666, 0.418, 0.372